**Reaction thermochemistry, calculated (gas phase, 298.15 K, machine-learned potential, ±0.8 kcal/mol)**

reaction: type | ΔH (kcal/mol)
C=C(C)CN(C=O)Cc1ccco1 + BrBr -> CC(Br)(CBr)CN(C=O)Cc1ccco1: addition of bromine to the C=C bond | -28.0
FC(F)c1ccccn1 + O[N+](=O)[O-] -> O=[N+]([O-])c1ccnc(C(F)F)c1 + O: nitration of the aromatic ring with nitric acid | -26.7
N#CCN=CCC=O + C -> CC#N + CN=CCC=O: exchange of groups with methane | -1.2
COC(=O)c1ccnn1C(=O)C1(Br)CCN1C(C)C(=O)O + Cl -> COC(=O)c1ccnn1C(=O)C1(Cl)CCN1C(C)C(=O)O + Br: exchange of bromine for chlorine | 4.5